Calculated conformers (gas phase, atoms numbered as in the SMILES, hydrogens last, ±0.4 kJ/mol)

FC(F)Sc1nnsc1Cl

{"conformer": "1", "shape": "F1-C2-S4-C5 174°; C2-S4-C5-N6 -46°", "delta_e_kj_per_mol": 0.00}
{"conformer": "2", "shape": "F1-C2-S4-C5 -61°; C2-S4-C5-N6 -93°", "delta_e_kj_per_mol": 2.54}
{"conformer": "3", "shape": "F1-C2-S4-C5 68°; C2-S4-C5-N6 -106°", "delta_e_kj_per_mol": 5.57}

11
FC(F)Sc1nnsc1Cl conformer 1, 0.00 kJ/mol
F 2.82 -1.19 1.17
C 1.79 -0.39 0.85
F 2.26 0.61 0.08
S 0.60 -1.42 -0.06
C -0.66 -0.22 -0.19
N -1.04 0.54 0.89
N -1.99 1.36 0.64
S -2.52 1.25 -0.95
C -1.39 0.06 -1.32
Cl -1.21 -0.65 -2.85
H 1.34 0.04 1.74

11
FC(F)Sc1nnsc1Cl conformer 2, 2.54 kJ/mol
F 0.36 -1.40 -1.61
C 1.45 -0.78 -1.10
F 1.54 0.42 -1.72
S 1.35 -0.61 0.69
C -0.10 0.36 0.77
N -0.03 1.73 0.81
N -1.17 2.31 0.89
S -2.45 1.20 0.93
C -1.39 -0.12 0.84
Cl -1.90 -1.74 0.84
H 2.34 -1.37 -1.33

11
FC(F)Sc1nnsc1Cl conformer 3, 5.57 kJ/mol
F -0.93 -2.12 0.57
C 0.24 -1.61 1.01
F 0.94 -2.60 1.59
S 1.25 -0.98 -0.35
C 0.23 0.36 -0.79
N -0.54 0.32 -1.92
N -1.23 1.38 -2.14
S -0.99 2.54 -0.93
C 0.11 1.55 -0.10
Cl 0.90 1.99 1.33
H 0.02 -0.84 1.74

CC(C)(C[N+](=O)[O-])[N+](=O)[O-]

{"conformer": "1", "shape": "C1-C2-C4-N5 -64°; C2-C4-N5-O6 -89°; C1-C2-N8-O9 -120°", "delta_e_kj_per_mol": 0.00}
{"conformer": "2", "shape": "C1-C2-C4-N5 -64°; C2-C4-N5-O6 -89°; C1-C2-N8-O9 152°", "delta_e_kj_per_mol": 5.23}

18
CC(C)(C[N+](=O)[O-])[N+](=O)[O-] conformer 1, 0.00 kJ/mol
C -0.93 -1.25 0.08
C -0.23 0.05 -0.29
C -0.84 1.25 0.41
C 1.29 -0.03 -0.11
N 1.61 -0.23 1.34
O 1.75 0.77 2.03
O 1.68 -1.39 1.74
N -0.45 0.25 -1.79
O 0.53 0.30 -2.52
O -1.60 0.35 -2.16
H -0.49 -2.10 -0.44
H -1.98 -1.17 -0.17
H -0.83 -1.42 1.15
H -0.73 1.14 1.48
H -1.90 1.31 0.16
H -0.35 2.17 0.11
H 1.77 0.89 -0.40
H 1.71 -0.88 -0.64

18
CC(C)(C[N+](=O)[O-])[N+](=O)[O-] conformer 2, 5.23 kJ/mol
C 0.04 -0.37 -1.53
C -0.37 -0.02 -0.11
C -0.58 -1.26 0.75
C 0.58 0.99 0.54
N 1.94 0.40 0.68
O 2.18 -0.22 1.71
O 2.71 0.55 -0.25
N -1.68 0.77 -0.16
O -2.42 0.69 0.81
O -1.87 1.47 -1.13
H 0.20 0.52 -2.13
H -0.74 -0.97 -2.00
H 0.95 -0.95 -1.50
H 0.34 -1.84 0.77
H -0.85 -1.00 1.76
H -1.37 -1.87 0.32
H 0.24 1.24 1.55
H 0.69 1.87 -0.08

Cc1ccc(/C=C/C=C/C(F)F)cc1

{"conformer": "1", "shape": "C4-C5-C6-C7 -4°; C6-C7-C8-C9 -180°; C8-C9-C10-F11 122°", "delta_e_kj_per_mol": 0.00}
{"conformer": "2", "shape": "C4-C5-C6-C7 -170°; C6-C7-C8-C9 30°; C8-C9-C10-F11 120°", "delta_e_kj_per_mol": 13.10}
{"conformer": "3", "shape": "C4-C5-C6-C7 172°; C6-C7-C8-C9 -31°; C8-C9-C10-F11 -125°", "delta_e_kj_per_mol": 16.01}

Cc1ccc(/C=C/C=C\C(F)F)cc1

{"conformer": "1", "shape": "C4-C5-C6-C7 4°; C6-C7-C8-C9 -179°; C8-C9-C10-F11 124°", "delta_e_kj_per_mol": 0.00}
{"conformer": "2", "shape": "C4-C5-C6-C7 2°; C6-C7-C8-C9 180°; C8-C9-C10-F11 121°", "delta_e_kj_per_mol": 0.10}
{"conformer": "3", "shape": "C4-C5-C6-C7 -168°; C6-C7-C8-C9 39°; C8-C9-C10-F11 145°", "delta_e_kj_per_mol": 7.82}
{"conformer": "4", "shape": "C4-C5-C6-C7 -169°; C6-C7-C8-C9 38°; C8-C9-C10-F11 145°", "delta_e_kj_per_mol": 8.04}

Cc1ccc(/C=C\C=C/C(F)F)cc1

{"conformer": "1", "shape": "C4-C5-C6-C7 143°; C6-C7-C8-C9 169°; C8-C9-C10-F11 120°", "delta_e_kj_per_mol": 0.00}
{"conformer": "2", "shape": "C4-C5-C6-C7 143°; C6-C7-C8-C9 170°; C8-C9-C10-F11 113°", "delta_e_kj_per_mol": 0.05}
{"conformer": "3", "shape": "C4-C5-C6-C7 -141°; C6-C7-C8-C9 56°; C8-C9-C10-F11 123°", "delta_e_kj_per_mol": 10.52}

CN(C)[C@H]1CCC[C@@H]1c1ccccc1

{"conformer": "1", "shape": "C1-N2-C4-C5 177°; C7-C8-C9-C10 -66°", "delta_e_kj_per_mol": 0.00}
{"conformer": "2", "shape": "C1-N2-C4-C5 68°; C7-C8-C9-C10 111°", "delta_e_kj_per_mol": 1.04}
{"conformer": "3", "shape": "C1-N2-C4-C5 -51°; C7-C8-C9-C10 12°", "delta_e_kj_per_mol": 5.05}
{"conformer": "4", "shape": "C1-N2-C4-C5 -74°; C7-C8-C9-C10 122°", "delta_e_kj_per_mol": 5.12}